# Enthalpies of isomers (computed, isolated molecules, 298.15 K)

## C9H11N3O (±1 kJ/mol)

| isomer | ΔH relative to the lowest isomer listed (kJ/mol) |
| --- | --- |
| c1nnc2c(n1)C[C@@H]1OCC[C@@H]1C2 | 0 |
| c1nnc2c(n1)C[C@@H]1OCC[C@H]1C2 | 4 |

## C10H12N2OS2 (±3 kJ/mol)

| isomer | ΔH relative to the lowest isomer listed (kJ/mol) |
| --- | --- |
| CSc1cc2c(cc1NC(C)=O)SCN2 | 0 |
| S[C@@H]1CNCC[C@@H](C#Cc2cncs2)O1 | 288 |

## C7H9NO (±0.8 kJ/mol)

| isomer | ΔH relative to the lowest isomer listed (kJ/mol) |
| --- | --- |
| C=COC/C=C/CC#N | 0 |
| C=COC/C=C\CC#N | 13 |

## C14H15NO (±1.1 kJ/mol)

| isomer | ΔH relative to the lowest isomer listed (kJ/mol) |
| --- | --- |
| C=C(CO/C=C\C#CC)c1ccc(N)cc1 | 0 |
| C=C(CO/C=C/C#CC)c1ccc(N)cc1 | 2 |

## C8H15NOS (±0.9 kJ/mol)

| isomer | ΔH relative to the lowest isomer listed (kJ/mol) |
| --- | --- |
| OCC[C@@H]1N[C@H]2CCCS[C@@H]12 | 0 |
| OCC[C@@H]1N[C@@H]2CCCS[C@H]12 | 17 |
| OCC[C@@H]1N[C@@H]2CCCS[C@@H]12 | 22 |
| OCC[C@@H]1N[C@H]2CCCS[C@H]12 | 33 |

## C3H7NO2Si (±0.7 kJ/mol)

| isomer | ΔH relative to the lowest isomer listed (kJ/mol) |
| --- | --- |
| O=C/C(C[SiH3])=N/O | 0 |
| O=C/C(C[SiH3])=N\O | 23 |

## C6H9ClF3N (±2 kJ/mol)

| isomer | ΔH relative to the lowest isomer listed (kJ/mol) |
| --- | --- |
| FC(F)(F)[C@@H]1CCC[C@@H](Cl)N1 | 0 |
| FC(F)(F)N1CCC(Cl)CC1 | 15 |
| FC(F)(F)[C@@]1(Cl)CCCCN1 | 36 |
| CN(/C=C/C(F)(F)F)CCCl | 112 |
| FC(F)(F)C1CCN(Cl)CC1 | 112 |

## C13H24NO3PS (±1.2 kJ/mol)

| isomer | ΔH relative to the lowest isomer listed (kJ/mol) |
| --- | --- |
| C=C[C@@]1(NOC)[C@@H]2[C@H](P(C)C)C[C@H](S(C)(=O)=O)C[C@@H]21 | 0 |
| C=C[C@@]1(NOC)[C@@H]2[C@@H](P(C)C)C[C@@H](S(C)(=O)=O)C[C@@H]21 | 4 |
| C=C[C@@]1(NOC)[C@@H]2[C@@H](P(C)C)C[C@H](S(C)(=O)=O)C[C@@H]21 | 12 |
| C=C[C@@]1(NOC)[C@@H]2[C@H]1C[C@H](S(C)(=O)=O)C[C@@H]2P(C)C | 13 |